Bond dissociation enthalpies (computed, gas phase, 298.15 K, some bonds left out, from a machine-learned potential, ±0.7 kcal/mol):

**CP(CS(N)(=O)=O)C1(F)CCCCNC1**

bond  radicals formed                        bond dissociation enthalpy (kcal/mol)
C-P   C[P]CS(N)(=O)=O + F[C]1CCCCNC1         68.7
C-S   [CH2]P(C)C1(F)CCCCNC1 + N[S](=O)=O     70.9
C-P   [CH3] + NS(=O)(=O)C[P]C1(F)CCCCNC1     76.7
C-P   C[P]C1(F)CCCCNC1 + [CH2]S(N)(=O)=O     77.3
N-S   CP(C[S](=O)=O)C1(F)CCCCNC1 + [NH2]     78.7
C-H   CP(CS(N)(=O)=O)C1(F)[CH]NCCCC1 + [H]   90.0
C-H   CP(CS(N)(=O)=O)C1(F)CCC[CH]NC1 + [H]   92.8
N-H   CP(CS(N)(=O)=O)C1(F)CCCC[N]C1 + [H]    95.4
C-H   CP(CS(N)(=O)=O)C1(F)[CH]CCCNC1 + [H]   95.9
C-H   CP([CH]S(N)(=O)=O)C1(F)CCCCNC1 + [H]   97.2
C-H   CP(CS(N)(=O)=O)C1(F)CC[CH]CNC1 + [H]   97.6
C-H   CP(CS(N)(=O)=O)C1(F)C[CH]CCNC1 + [H]   97.7
C-H   [CH2]P(CS(N)(=O)=O)C1(F)CCCCNC1 + [H]  97.7
N-H   CP(CS([NH])(=O)=O)C1(F)CCCCNC1 + [H]   106.5
C-F   CP(CS(N)(=O)=O)[C]1CCCCNC1 + [F]       107.6

**CP(CS(N)(=O)=O)c1cc(NCN)ccc1OC(F)(F)F**

bond  radicals formed                                     bond dissociation enthalpy (kcal/mol)
C-N   CP(CS(N)(=O)=O)c1cc([NH])ccc1OC(F)(F)F + [CH2]N     69.6
C-O   CP(CS(N)(=O)=O)c1cc(NCN)ccc1[O] + F[C](F)F          70.9
C-S   [CH2]P(C)c1cc(NCN)ccc1OC(F)(F)F + N[S](=O)=O        71.5
C-P   C[P]c1cc(NCN)ccc1OC(F)(F)F + [CH2]S(N)(=O)=O        73.9
C-P   [CH3] + NCNc1ccc(OC(F)(F)F)c([P]CS(N)(=O)=O)c1      74.8
N-S   CP(C[S](=O)=O)c1cc(NCN)ccc1OC(F)(F)F + [NH2]        77.7
C-N   [CH2]Nc1ccc(OC(F)(F)F)c(P(C)CS(N)(=O)=O)c1 + [NH2]  79.8
C-P   C[P]CS(N)(=O)=O + NCNc1c[c]c(OC(F)(F)F)cc1          88.0
C-H   CP(CS(N)(=O)=O)c1cc(N[CH]N)ccc1OC(F)(F)F + [H]      89.9
N-H   CP(CS(N)(=O)=O)c1cc([N]CN)ccc1OC(F)(F)F + [H]       90.3
C-H   CP([CH]S(N)(=O)=O)c1cc(NCN)ccc1OC(F)(F)F + [H]      96.3
C-H   [CH2]P(CS(N)(=O)=O)c1cc(NCN)ccc1OC(F)(F)F + [H]     98.4
C-N   CP(CS(N)(=O)=O)c1c[c]ccc1OC(F)(F)F + [NH]CN         100.6
N-H   CP(CS(N)(=O)=O)c1cc(NC[NH])ccc1OC(F)(F)F + [H]      101.1
N-H   CP(CS([NH])(=O)=O)c1cc(NCN)ccc1OC(F)(F)F + [H]      105.3
C-O   CP(CS(N)(=O)=O)c1[c]ccc(NCN)c1 + [O]C(F)(F)F        110.2
C-H   CP(CS(N)(=O)=O)c1[c]c(NCN)ccc1OC(F)(F)F + [H]       110.6
C-H   CP(CS(N)(=O)=O)c1cc(NCN)c[c]c1OC(F)(F)F + [H]       113.3
C-H   CP(CS(N)(=O)=O)c1cc(NCN)[c]cc1OC(F)(F)F + [H]       113.7
C-F   CP(CS(N)(=O)=O)c1cc(NCN)ccc1O[C](F)F + [F]          126.8

**CP(c1c(N)c(NN)nn1C(=O)OCC(N)=O)C(S)[N+](=O)[O-]**

bond  radicals formed                                            bond dissociation enthalpy (kcal/mol)
N-N   CP(c1c(N)c([NH])nn1C(=O)OCC(N)=O)C(S)[N+](=O)[O-] + [NH2]  52.9
C-P   C[P]c1c(N)c(NN)nn1C(=O)OCC(N)=O + O=[N+]([O-])[CH]S        59.1
C-S   CP([CH][N+](=O)[O-])c1c(N)c(NN)nn1C(=O)OCC(N)=O + [SH]     65.4
C-P   [CH3] + NNc1nn(C(=O)OCC(N)=O)c([P]C(S)[N+](=O)[O-])c1N     70.3
N-H   CP(c1c(N)c([N]N)nn1C(=O)OCC(N)=O)C(S)[N+](=O)[O-] + [H]    71.9
C-N   CP(C1=C(N)C(NN)=N[N]1)C(S)[N+](=O)[O-] + NC(=O)CO[C]=O     79.9
N-H   CP(c1c(N)c(N[NH])nn1C(=O)OCC(N)=O)C(S)[N+](=O)[O-] + [H]   81.1
C-H   CP([C](S)[N+](=O)[O-])c1c(N)c(NN)nn1C(=O)OCC(N)=O + [H]    83.8
S-H   CP(c1c(N)c(NN)nn1C(=O)OCC(N)=O)C([S])[N+](=O)[O-] + [H]    85.2
N-H   CP(c1c([NH])c(NN)nn1C(=O)OCC(N)=O)C(S)[N+](=O)[O-] + [H]   86.5
C-C   [CH2]OC(=O)n1nc(NN)c(N)c1P(C)C(S)[N+](=O)[O-] + N[C]=O     86.6
C-N   CP(c1c(N)[c]nn1C(=O)OCC(N)=O)C(S)[N+](=O)[O-] + [NH]N      91.3
C-H   CP(c1c(N)c(NN)nn1C(=O)O[CH]C(N)=O)C(S)[N+](=O)[O-] + [H]   93.6
C-P   C[P]C(S)[N+](=O)[O-] + NNc1nn(C(=O)OCC(N)=O)[c]c1N         96.1
C-H   [CH2]P(c1c(N)c(NN)nn1C(=O)OCC(N)=O)C(S)[N+](=O)[O-] + [H]  96.6
C-O   CP(c1c(N)c(NN)nn1[C]=O)C(S)[N+](=O)[O-] + NC(=O)C[O]       98.6
C-N   CP(c1c(N)c(NN)nn1C(=O)OC[C]=O)C(S)[N+](=O)[O-] + [NH2]     101.3
C-N   CP(c1[c]c(NN)nn1C(=O)OCC(N)=O)C(S)[N+](=O)[O-] + [NH2]     108.1
N-H   CP(c1c(N)c(NN)nn1C(=O)OCC([NH])=O)C(S)[N+](=O)[O-] + [H]   113.9

**CP(c1ccc2nn[nH]c2c1)C(O)[Si](C)(C)C(Br)[N+](=O)[O-]**

bond  radicals formed                                                bond dissociation enthalpy (kcal/mol)
C-P   C[P]c1ccc2nn[nH]c2c1 + C[Si](C)([CH]O)C(Br)[N+](=O)[O-]        62.2
C-Br  CP(c1ccc2nn[nH]c2c1)C(O)[Si](C)(C)[CH][N+](=O)[O-] + [Br]      63.8
C-P   [CH3] + C[Si](C)(C(O)[P]c1ccc2nn[nH]c2c1)C(Br)[N+](=O)[O-]     73.2
C-O   CP([CH][Si](C)(C)C(Br)[N+](=O)[O-])c1ccc2nn[nH]c2c1 + [OH]     81.9
C-Si  CP([CH]O)c1ccc2nn[nH]c2c1 + C[Si](C)C(Br)[N+](=O)[O-]          82.6
C-H   CP([C](O)[Si](C)(C)C(Br)[N+](=O)[O-])c1ccc2nn[nH]c2c1 + [H]    85.1
C-P   C[P]C(O)[Si](C)(C)C(Br)[N+](=O)[O-] + [c]1ccc2nn[nH]c2c1       88.7
C-Si  C[Si](C)C(O)P(C)c1ccc2nn[nH]c2c1 + O=[N+]([O-])[CH]Br          90.2
C-H   CP(c1ccc2nn[nH]c2c1)C(O)[Si](C)(C)[C](Br)[N+](=O)[O-] + [H]    91.0
C-Si  C[Si](C(Br)[N+](=O)[O-])C(O)P(C)c1ccc2nn[nH]c2c1 + [CH3]       94.5
O-H   CP(c1ccc2nn[nH]c2c1)C([O])[Si](C)(C)C(Br)[N+](=O)[O-] + [H]    96.4
C-H   [CH2]P(c1ccc2nn[nH]c2c1)C(O)[Si](C)(C)C(Br)[N+](=O)[O-] + [H]  98.6
C-H   [CH2][Si](C)(C(Br)[N+](=O)[O-])C(O)P(C)c1ccc2nn[nH]c2c1 + [H]  101.7
N-H   CP(c1ccc2c(c1)[N]N=N2)C(O)[Si](C)(C)C(Br)[N+](=O)[O-] + [H]    104.2
C-H   CP(c1[c]cc2nn[nH]c2c1)C(O)[Si](C)(C)C(Br)[N+](=O)[O-] + [H]    112.8
C-H   CP(c1[c]c2[nH]nnc2cc1)C(O)[Si](C)(C)C(Br)[N+](=O)[O-] + [H]    113.5
C-H   CP(c1c[c]c2nn[nH]c2c1)C(O)[Si](C)(C)C(Br)[N+](=O)[O-] + [H]    115.4

**CP(n1nnnc1Cl)C(C#Cc1cc(Br)cnn1)(NN)C(=O)O**

bond  radicals formed                                      bond dissociation enthalpy (kcal/mol)
C-N   CP([C](C#Cc1cc(Br)cnn1)C(=O)O)n1nnnc1Cl + [NH]N      48.6
C-C   CP([C](C#Cc1cc(Br)cnn1)NN)n1nnnc1Cl + O=[C]O         67.0
N-N   CP(n1nnnc1Cl)C([NH])(C#Cc1cc(Br)cnn1)C(=O)O + [NH2]  69.3
C-P   [CH3] + NNC(C#Cc1cc(Br)cnn1)([P]n1nnnc1Cl)C(=O)O     78.0
C-Br  CP(n1nnnc1Cl)C(C#Cc1c[c]cnn1)(NN)C(=O)O + [Br]       79.8
N-H   CP(n1nnnc1Cl)C(C#Cc1cc(Br)cnn1)([N]N)C(=O)O + [H]    82.6
N-H   CP(n1nnnc1Cl)C(C#Cc1cc(Br)cnn1)(N[NH])C(=O)O + [H]   85.3
N-P   C[P]C(C#Cc1cc(Br)cnn1)(NN)C(=O)O + ClC1=NN=N[N]1     87.1
C-H   [CH2]P(n1nnnc1Cl)C(C#Cc1cc(Br)cnn1)(NN)C(=O)O + [H]  100.3
C-Cl  CP(n1[c]nnn1)C(C#Cc1cc(Br)cnn1)(NN)C(=O)O + [Cl]     100.7
C-C   CP([C](NN)C(=O)O)n1nnnc1Cl + [C]#Cc1cc(Br)cnn1       108.1
C-H   CP(n1nnnc1Cl)C(C#Cc1cc(Br)[c]nn1)(NN)C(=O)O + [H]    110.7
C-O   CP(n1nnnc1Cl)C([C]=O)(C#Cc1cc(Br)cnn1)NN + [OH]      111.6
C-H   CP(n1nnnc1Cl)C(C#Cc1[c]c(Br)cnn1)(NN)C(=O)O + [H]    113.9
C-C   [C]#CC(NN)(C(=O)O)P(C)n1nnnc1Cl + Brc1c[c]nnc1       136.1